Geometry (computed, isolated molecules, Å, at the energy minimum)

C[C@@H]1[C@H](Oc2cocc2N)CCC[C@H]1C(C)(C)C, C15H25NO2:

Rotational constants (GHz): 0.845, 0.225, 0.215

43
C15H25NO2
C -2.162 -0.172 0.316
C -0.838 -0.800 -0.116
C 0.006 -1.028 1.139
O 0.283 0.267 1.694
C 0.646 0.285 2.996
C 0.691 -0.683 3.950
O 1.101 -0.142 5.132
C 1.316 1.189 4.911
C 1.054 1.509 3.619
N 1.200 2.715 2.927
C 1.298 -1.773 0.860
C 2.100 -1.043 -0.202
C 1.272 -0.820 -1.461
C -0.029 -0.044 -1.199
C -0.804 0.256 -2.522
C -1.618 -0.951 -2.992
C 0.172 0.623 -3.647
C -1.722 1.474 -2.362
H -2.033 0.875 0.585
H -2.541 -0.693 1.197
H -2.925 -0.240 -0.454
H -1.047 -1.803 -0.505
H -0.604 -1.580 1.863
H 0.488 -1.737 3.950
H 1.654 1.763 5.753
H 0.614 2.738 2.105
H 1.025 3.526 3.498
H 1.872 -1.884 1.780
H 1.038 -2.777 0.514
H 3.002 -1.606 -0.446
H 2.424 -0.078 0.194
H 1.029 -1.791 -1.909
H 1.885 -0.286 -2.183
H 0.254 0.928 -0.776
H -0.987 -1.834 -3.104
H -2.427 -1.199 -2.306
H -2.064 -0.740 -3.965
H -0.392 0.991 -4.505
H 0.858 1.413 -3.335
H 0.760 -0.230 -3.981
H -2.497 1.339 -1.616
H -2.212 1.690 -3.313
H -1.136 2.352 -2.084

C[C@H]1[C@@H](P(C)C)[C@H](S(C)(=O)=O)[C@H]1S(=O)(=O)Nc1cc[nH]n1, C11H20N3O4PS2:

Rotational constants (GHz): 0.384, 0.173, 0.157

41
C11H20N3O4PS2
C 0.507 -1.388 -2.035
C -0.386 -0.937 -0.893
C 0.007 -1.536 0.496
P 0.769 -3.223 0.581
C 0.387 -3.650 2.324
C 2.553 -2.823 0.760
C 0.774 -0.215 0.795
S 0.638 0.348 2.474
C 1.507 1.880 2.515
O -0.751 0.599 2.736
O 1.355 -0.596 3.287
C -0.100 0.459 -0.276
S 0.637 1.768 -1.218
O 1.874 1.325 -1.774
O 0.578 2.945 -0.412
N -0.377 1.996 -2.493
C -1.739 2.251 -2.243
C -2.302 3.301 -1.495
C -3.657 3.089 -1.606
N -3.820 1.991 -2.374
N -2.654 1.446 -2.768
H 1.562 -1.218 -1.827
H 0.353 -2.453 -2.205
H 0.266 -0.866 -2.961
H -1.431 -1.072 -1.165
H -0.885 -1.559 1.126
H -0.686 -3.807 2.429
H 0.712 -2.879 3.020
H 0.885 -4.590 2.564
H 2.943 -2.383 -0.158
H 2.735 -2.153 1.601
H 3.091 -3.755 0.932
H 1.828 -0.257 0.523
H 1.048 2.575 1.819
H 1.419 2.233 3.541
H 2.549 1.697 2.266
H -1.001 0.876 0.176
H -0.225 1.308 -3.219
H -1.787 4.080 -0.965
H -4.497 3.629 -1.208
H -4.678 1.566 -2.670

C[C@H]1[C@H](P(C)C)OC[C@]1(OC(F)(F)F)C(=O)c1nc(Cl)n[nH]1, C11H14ClF3N3O3P:

Rotational constants (GHz): 0.275, 0.198, 0.132

36
C11H14ClF3N3O3P
C -0.933 1.107 2.076
C -0.518 0.417 0.791
C -1.529 0.547 -0.353
P -2.844 -0.758 -0.269
C -1.878 -2.191 -0.886
C -3.751 -0.324 -1.804
O -0.775 0.525 -1.574
C 0.602 0.378 -1.276
C 0.765 0.958 0.130
O 0.658 2.382 0.177
C 1.347 3.139 -0.694
F 0.701 3.282 -1.854
F 1.496 4.340 -0.166
F 2.554 2.647 -0.985
C 2.002 0.538 0.907
O 2.715 1.329 1.483
C 2.334 -0.905 1.035
N 1.698 -1.981 0.591
C 2.482 -2.982 1.045
Cl 2.130 -4.616 0.763
N 3.552 -2.611 1.733
N 3.431 -1.275 1.712
H -0.172 0.995 2.849
H -1.856 0.661 2.442
H -1.099 2.168 1.911
H -0.333 -0.642 0.981
H -2.029 1.520 -0.293
H -1.117 -2.487 -0.164
H -2.557 -3.033 -1.018
H -1.399 -1.963 -1.838
H -4.271 0.623 -1.667
H -4.498 -1.091 -2.005
H -3.075 -0.245 -2.655
H 0.890 -0.675 -1.252
H 1.177 0.897 -2.037
H 4.100 -0.674 2.165

C[C@H]1[C@H](P(C)C)OC[C@@]1(OC(F)(F)F)C(=O)c1nc(Cl)n[nH]1, C11H14ClF3N3O3P:

Rotational constants (GHz): 0.361, 0.160, 0.148

36
C11H14ClF3N3O3P
C 0.450 0.440 -2.274
C -0.152 -0.049 -0.964
C -0.392 -1.583 -0.991
P -2.181 -2.038 -1.071
C -2.690 -1.615 0.640
C -2.009 -3.857 -0.899
O 0.271 -2.128 0.152
C 1.363 -1.272 0.406
C 0.762 0.121 0.270
O -0.141 0.453 1.344
C 0.291 0.388 2.613
F 0.291 -0.852 3.102
F 1.541 0.858 2.753
F -0.515 1.118 3.360
C 1.802 1.218 0.107
O 2.976 0.978 -0.076
C 1.352 2.628 0.131
N 0.121 3.112 0.061
C 0.345 4.443 0.051
Cl -0.909 5.581 -0.038
N 1.615 4.819 0.113
N 2.241 3.633 0.158
H 1.435 0.004 -2.446
H 0.534 1.525 -2.301
H -0.198 0.137 -3.095
H -1.068 0.504 -0.759
H 0.083 -1.990 -1.893
H -2.019 -2.054 1.377
H -2.710 -0.535 0.772
H -3.700 -1.992 0.795
H -1.382 -4.120 -0.049
H -1.579 -4.273 -1.810
H -2.999 -4.293 -0.767
H 1.778 -1.499 1.382
H 2.147 -1.379 -0.350
H 3.245 3.568 0.196

C[C@H]1[C@@H](P(C)C)OC[C@]1(OC(F)(F)F)C(=O)c1nc(Cl)n[nH]1, C11H14ClF3N3O3P:

Rotational constants (GHz): 0.296, 0.178, 0.137

36
C11H14ClF3N3O3P
C -1.852 0.359 1.365
C -0.657 0.270 0.425
C 0.584 1.025 0.902
P 0.291 2.668 1.710
C 2.050 3.173 1.832
C -0.180 3.583 0.185
O 1.217 0.165 1.854
C 0.808 -1.180 1.639
C -0.072 -1.160 0.386
O -1.151 -2.102 0.399
C -0.859 -3.411 0.456
F -1.985 -4.083 0.344
F -0.268 -3.765 1.600
F -0.034 -3.800 -0.528
C 0.758 -1.310 -0.892
O 1.968 -1.341 -0.884
C 0.052 -1.350 -2.194
N -1.232 -1.169 -2.466
C -1.256 -1.307 -3.808
Cl -2.681 -1.168 -4.716
N -0.090 -1.560 -4.387
N 0.734 -1.579 -3.328
H -2.657 -0.282 1.018
H -2.215 1.384 1.401
H -1.583 0.071 2.380
H -0.953 0.588 -0.574
H 1.269 1.178 0.055
H 2.549 2.537 2.561
H 2.105 4.204 2.181
H 2.566 3.092 0.874
H -0.171 4.651 0.399
H 0.507 3.387 -0.640
H -1.191 3.315 -0.121
H 0.219 -1.528 2.487
H 1.688 -1.809 1.517
H 1.721 -1.747 -3.430

C[C@H]1[C@H](S(C)(=O)=O)O[C@@H](O)N(C#N)[C@@]1(CC#N)O[C@@H](Cl)C(F)(F)F, C11H13ClF3N3O5S:

Rotational constants (GHz): 0.329, 0.159, 0.148

37
C11H13ClF3N3O5S
C -0.334 -0.941 2.292
C -0.335 0.131 1.206
C 1.089 0.631 0.945
S 1.480 1.977 2.096
C 3.109 2.449 1.619
O 1.518 1.432 3.421
O 0.584 3.057 1.789
O 1.316 1.087 -0.369
C 0.249 1.739 -0.999
O 0.644 2.138 -2.235
N -0.876 0.762 -1.099
C -2.041 1.362 -1.413
N -3.034 1.899 -1.682
C -0.907 -0.341 -0.140
C -2.331 -0.880 0.056
C -2.978 -1.341 -1.172
N -3.469 -1.733 -2.142
O -0.036 -1.393 -0.559
C -0.035 -1.781 -1.885
Cl 1.386 -1.149 -2.768
C 0.038 -3.309 -1.896
F -1.025 -3.800 -1.259
F 0.030 -3.773 -3.138
F 1.127 -3.754 -1.281
H 0.213 -0.578 3.158
H -1.345 -1.177 2.618
H 0.142 -1.850 1.928
H -0.957 0.976 1.517
H 1.814 -0.164 1.117
H 3.101 2.759 0.579
H 3.783 1.614 1.786
H 3.366 3.281 2.271
H -0.072 2.621 -0.446
H 0.915 1.350 -2.724
H -2.955 -0.113 0.516
H -2.263 -1.727 0.734
H -0.911 -1.463 -2.441